# Calculated deprotonation enthalpies of OC1CCCNC1 (isolated molecules, 298.15 K, from a machine-learned potential, ±0.4 kcal/mol)

ion formed: atom, deprotonation enthalpy (kcal/mol)
[O-]C1CCCNC1: O, 372.5
OC1CCC[N-]C1: N, 382.4